**Computed reaction thermochemistry (isolated molecules, 298.15 K, machine-learned potential, ±0.8 kcal/mol)**

reaction,ΔH (kcal/mol),ΔG (kcal/mol),log10 K
CS(=O)CNC(=O)CS(C)=O + methane (C) ⇌ CCS(C)=O + CS(=O)CNC=O,9.3,6.4,-4.7
CS(=O)CNC(=O)CS(C)=O + chlorine (ClCl) ⇌ CS(=O)CNC(=O)CS(=O)CCl + hydrogen chloride (Cl),-27.1,-25.4,18.7
CC(=O)NCC(N)CCc1ccccc1 + nitric acid (O[N+](=O)[O-]) ⇌ CC(=O)NCC(N)CCc1ccccc1[N+](=O)[O-] + water (O),-27.1,-24.3,17.8
CC(=O)NCC(N)CCc1ccccc1 + methane (C) ⇌ CCNC(C)=O + NCCCc1ccccc1,7.0,3.8,-2.8
C=CC(OCC=Cc1ccc(C#N)cc1)P(C)C + bromine (BrBr) ⇌ C=CC(OCC(Br)C(Br)c1ccc(C#N)cc1)P(C)C,-25.0,-12.4,9.1
C=CC(OCC=Cc1ccc(C#N)cc1)P(C)C + methane (C) ⇌ C=CC(OCC)P(C)C + C=Cc1ccc(C#N)cc1,3.8,0.5,-0.4
O=[N+]([O-])c1ccc(-c2cnco2)cc1 + chlorine (ClCl) ⇌ O=[N+]([O-])c1ccc(-c2ocnc2Cl)cc1 + hydrogen chloride (Cl),-26.3,-25.5,18.7
O=[N+]([O-])c1ccc(-c2cnco2)cc1 + nitric acid (O[N+](=O)[O-]) ⇌ O=[N+]([O-])c1ccc(-c2cnco2)cc1[N+](=O)[O-] + water (O),-18.4,-16.8,12.3
NC(=O)c1cccc2cc(N)[nH]c12 + methane (C) ⇌ Cc1cccc2cc(N)[nH]c12 + formamide (NC=O),13.6,10.6,-7.8
NC(=O)c1cccc2cc(N)[nH]c12 + chlorine (ClCl) ⇌ NC(=O)c1c(Cl)ccc2cc(N)[nH]c12 + hydrogen chloride (Cl),-27.3,-26.6,19.5